**Isomers of C16H22N4, computed (isolated molecules, 298.15 K, ±4 kJ/mol)**

isomer,ΔH relative to the lowest isomer listed (kJ/mol)
C(=N\c1nc2c(c3c1CCN3)CCCC2)/[C@@H]1CCNC1,0.0
CNc1cccc(CCCc2cncnc2N(C)C)c1,13.2